Computed bonds broken and formed (gas phase, 298.15 K, bond dissociation enthalpies in kJ/mol, machine-learned potential, ±2 kJ/mol)

Brc1cocc1C1CC1 + ClCl (chlorine) → ClC1CC1 (chlorocyclopropane) + Clc1cocc1Br
Broken: C-C in Brc1cocc1C1CC1 508.0, Cl-Cl in ClCl (chlorine) 242.0
Formed: C-Cl in ClC1CC1 (chlorocyclopropane) 383.8, C-Cl in Clc1cocc1Br 423.7
ΔH = 750.0 - 807.5 = -57.5 kJ/mol